## Conformers (calculated, isolated molecules, atoms numbered as in the SMILES, hydrogens last, ±0.1 kcal/mol)

### COC(=O)C=O

conformer  shape                               ΔE (kcal/mol)
1          C1-O2-C3-O4 0°; O2-C3-C5-O6 0°      0.00
2          C1-O2-C3-O4 0°; O2-C3-C5-O6 178°    0.95
3          C1-O2-C3-O4 174°; O2-C3-C5-O6 -24°  6.61

### C/C(=C\c1ccccc1)c1ccc(Cl)cc1

conformer  shape                                 ΔE (kcal/mol)
1          C2-C3-C4-C5 143°; C1-C2-C10-C11 31°   0.00
2          C2-C3-C4-C5 -137°; C1-C2-C10-C11 35°  0.16

### NN[C@@]1([C@@H](CO)C(N)=O)CC[C@@H](CO)C1

conformer  shape                                                                                                                                                        ΔE (kcal/mol)
1          H16-N1-N2-C3 156°; N1-N2-C3-C4 -88°; N2-C3-C4-C5 40°; C3-C4-C5-O6 59°; C4-C5-O6-H22 -75°; hydrogen bond N2-H···O14 2.09 Å; hydrogen bond N8-H···O6 1.99 Å    0.00
2          H16-N1-N2-C3 141°; N1-N2-C3-C4 51°; N2-C3-C4-C5 -75°; C3-C4-C5-O6 -151°; C4-C5-O6-H22 -177°; hydrogen bond N2-H···O9 2.13 Å; hydrogen bond N8-H···O6 2.11 Å  1.59
3          H16-N1-N2-C3 -79°; N1-N2-C3-C4 68°; N2-C3-C4-C5 -75°; C3-C4-C5-O6 -155°; C4-C5-O6-H22 -45°; hydrogen bond N2-H···O14 2.30 Å; hydrogen bond O6-H···O9 1.99 Å  4.04
4          H16-N1-N2-C3 -148°; N1-N2-C3-C4 -178°; N2-C3-C4-C5 -60°; C3-C4-C5-O6 66°; C4-C5-O6-H22 -46°; hydrogen bond N2-H···O9 2.02 Å                                  5.63
5          H16-N1-N2-C3 170°; N1-N2-C3-C4 -178°; N2-C3-C4-C5 35°; C3-C4-C5-O6 52°; C4-C5-O6-H22 -68°; hydrogen bond N8-H···O6 2.11 Å                                    7.13

### NN[C@@]1([C@@H](CO)C(N)=O)CC[C@H](CO)C1

conformer  shape                                                                                                                                                           ΔE (kcal/mol)
1          H16-N1-N2-C3 160°; N1-N2-C3-C4 -70°; N2-C3-C4-C5 164°; C3-C4-C5-O6 68°; C4-C5-O6-H22 66°; hydrogen bond O6-H···O9 2.00 Å                                        0.00
2          H16-N1-N2-C3 -86°; N1-N2-C3-C4 -87°; N2-C3-C4-C5 38°; C3-C4-C5-O6 61°; C4-C5-O6-H22 -74°; hydrogen bond N8-H···O6 1.98 Å                                        1.27
3          H16-N1-N2-C3 -150°; N1-N2-C3-C4 73°; N2-C3-C4-C5 68°; C3-C4-C5-O6 -66°; C4-C5-O6-H22 38°                                                                        2.65
4          H16-N1-N2-C3 -148°; N1-N2-C3-C4 -51°; N2-C3-C4-C5 -171°; C3-C4-C5-O6 -153°; C4-C5-O6-H22 -178°; hydrogen bond N2-H···O9 2.14 Å; hydrogen bond N8-H···O6 2.12 Å  2.71
5          H16-N1-N2-C3 -148°; N1-N2-C3-C4 -50°; N2-C3-C4-C5 -171°; C3-C4-C5-O6 -155°; C4-C5-O6-H22 -177°; hydrogen bond N2-H···O9 2.12 Å; hydrogen bond N8-H···O6 2.09 Å  3.81

### NN[C@@]1([C@H](CO)C(N)=O)CC[C@H](CO)C1

conformer  shape                                                                                                                                                         ΔE (kcal/mol)
1          H16-N1-N2-C3 -153°; N1-N2-C3-C4 71°; N2-C3-C4-C5 -156°; C3-C4-C5-O6 -56°; C4-C5-O6-H22 -65°; hydrogen bond O6-H···O9 2.09 Å; hydrogen bond O14-H···O6 1.97 Å  0.00
2          H16-N1-N2-C3 -156°; N1-N2-C3-C4 73°; N2-C3-C4-C5 -157°; C3-C4-C5-O6 -61°; C4-C5-O6-H22 -65°; hydrogen bond O6-H···O9 2.06 Å                                   1.74
3          H16-N1-N2-C3 -159°; N1-N2-C3-C4 87°; N2-C3-C4-C5 -40°; C3-C4-C5-O6 -60°; C4-C5-O6-H22 75°; hydrogen bond N8-H···O6 1.98 Å                                     1.79
4          H16-N1-N2-C3 161°; N1-N2-C3-C4 -83°; N2-C3-C4-C5 81°; C3-C4-C5-O6 -69°; C4-C5-O6-H22 52°; hydrogen bond N8-H···O6 1.98 Å                                      2.58
5          H16-N1-N2-C3 -150°; N1-N2-C3-C4 -55°; N2-C3-C4-C5 75°; C3-C4-C5-O6 163°; C4-C5-O6-H22 168°                                                                    4.71

### C=CC/C=C(/C)O

conformer  shape                                                    ΔE (kcal/mol)
1          C1-C2-C3-C4 -121°; C2-C3-C4-C5 56°; C4-C5-O7-H17 -14°    0.00
2          C1-C2-C3-C4 2°; C2-C3-C4-C5 67°; C4-C5-O7-H17 -15°       0.31
3          C1-C2-C3-C4 118°; C2-C3-C4-C5 109°; C4-C5-O7-H17 0°      1.42
4          C1-C2-C3-C4 8°; C2-C3-C4-C5 -119°; C4-C5-O7-H17 179°     2.19
5          C1-C2-C3-C4 -121°; C2-C3-C4-C5 120°; C4-C5-O7-H17 -178°  2.62